Bonds broken and formed, computed (gas phase, 298.15 K, bond dissociation enthalpies in kcal/mol, ±0.6 kcal/mol)

CSc1ccc(N(C)C)c(Cc2ccccc2)c1 + chloromethane (CCl) → methane (C) + CSc1ccc(N(C)C)c(C(Cl)c2ccccc2)c1
Broken: H-C in CSc1ccc(N(C)C)c(Cc2ccccc2)c1 81.8, C-Cl in chloromethane (CCl) 83.6
Formed: H-C in methane (C) 104.7, C-Cl in CSc1ccc(N(C)C)c(C(Cl)c2ccccc2)c1 65.2
ΔH = 165.4 - 169.9 = -4.5 kcal/mol

CSc1ccc([N+](=O)[O-])c(CO)c1 + chloromethane (CCl) → methane (C) + CSc1ccc([N+](=O)[O-])c(CO)c1Cl
Broken: H-C in CSc1ccc([N+](=O)[O-])c(CO)c1 113.9, C-Cl in chloromethane (CCl) 83.6
Formed: H-C in methane (C) 104.7, C-Cl in CSc1ccc([N+](=O)[O-])c(CO)c1Cl 92.6
ΔH = 197.5 - 197.3 = 0.2 kcal/mol